# Computed deprotonation enthalpies (gas phase, 298.15 K, ±0.02 eV)

## OCC1CC1S

ion formed,atom,deprotonation enthalpy (eV)
OCC1CC1[S-],S,14.842
[O-]CC1CC1S,O,15.999

## OCCC1CC1C(F)F

ion formed,atom,deprotonation enthalpy (eV)
[O-]CCC1CC1C(F)F,O,16.019

## C#CC1CCC(Br)CC1

ion formed,atom,deprotonation enthalpy (eV)
[C-]#CC1CCC(Br)CC1,C,16.201

## C#CC1CCC(C(C)=O)CC1

ion formed,atom,deprotonation enthalpy (eV)
C#CC1CCC(C([CH2-])=O)CC1,C,15.736
C#CC1CC[C-](C(C)=O)CC1,C,15.804
[C-]#CC1CCC(C(C)=O)CC1,C,16.177

## C#CC1CCC(CN)CC1

ion formed,atom,deprotonation enthalpy (eV)
[C-]#CC1CCC(CN)CC1,C,16.355
C#CC1CCC(C[NH-])CC1,N,17.004

## C#CC1CCC(Cc2ccccc2)CC1

ion formed,atom,deprotonation enthalpy (eV)
[C-]#CC1CCC(Cc2ccccc2)CC1,C,16.454

## C#CC1CCC(F)CC1

ion formed,atom,deprotonation enthalpy (eV)
[C-]#CC1CCC(F)CC1,C,16.275